## Computed reaction thermochemistry (gas phase, 298.15 K, ±0.019 to 0.04 eV)

reaction: ΔH (eV); Gibbs energy of reaction (eV)
- COC(=O)C=CCS + BrBr -> COC(=O)C(Br)C(Br)CS: -0.993; -0.468
- C=CCOCC=O + Br -> O=CCOCCCBr: -0.809; -0.327
- C=CCNc1cccc(O)c1 + O[N+](=O)[O-] -> C=CCNc1cc(O)ccc1[N+](=O)[O-] + O: -1.487; -1.406
- NC(=O)CN=CCS + C -> CCN=CCS + NC=O: 0.395; 0.294
- FCC=CCl + O -> OC(CF)CCl: -0.572; -0.073
- C=CC(Br)NC=CN(C)C + Cl -> C=CC(Cl)NC=CN(C)C + Br: 0.159; 0.172
- COC(=O)c1cccc([Si](C)(C)C)c1 + ClCl -> COC(=O)c1ccc(Cl)c([Si](C)(C)C)c1 + Cl: -1.315; -1.280
- CN(C)CNC(=O)CCCl -> C=CC(=O)NCN(C)C + Cl: 0.647; 0.171
- COC(=O)c1nc(C)c[nH]1 + ClCl -> Cc1c[nH]c(C(=O)OCCl)n1 + Cl: -1.206; -1.175
- CSCN(C)C(=O)COC(C)=O + O -> CC(=O)O + CSCN(C)C(=O)CO: 0.034; -0.061
- O=CC(=O)c1ccc(C(F)(F)F)cc1 + C#N -> N#CC(O)C(=O)c1ccc(C(F)(F)F)cc1: -0.749; -0.239
- CC(O)(C#N)COc1ccccc1 + O[N+](=O)[O-] -> CC(O)(C#N)COc1cccc([N+](=O)[O-])c1 + O: -1.305; -1.238